Computed enthalpies of homolysis (gas phase, 298.15 K, ±2 kJ/mol)

C=CCOc1cccc([N+](=O)[O-])c1:

| bond | radicals formed | enthalpy of homolysis (kJ/mol) |
| --- | --- | --- |
| C-C | [CH]=C (vinyl radical) + [CH2]Oc1cccc([N+](=O)[O-])c1 | 412.8 |
| C-O | [CH2]C=C (allyl radical) + [O]c1cccc([N+](=O)[O-])c1 | 229.4 |
| C-O | C=CC[O] + O=[N+]([O-])c1c[c]ccc1 | 431.0 |
| C-H | [CH]=CCOc1cccc([N+](=O)[O-])c1 + [H] (hydrogen atom) | 467.0 |
| C-H | C=[C]COc1cccc([N+](=O)[O-])c1 + [H] (hydrogen atom) | 456.7 |
| C-H | C=C[CH]Oc1cccc([N+](=O)[O-])c1 + [H] (hydrogen atom) | 346.0 |
| C-H | C=CCOc1[c]ccc([N+](=O)[O-])c1 + [H] (hydrogen atom) | 475.6 |
| C-H | C=CCOc1c[c]cc([N+](=O)[O-])c1 + [H] (hydrogen atom) | 474.5 |
| C-H | C=CCOc1cc[c]c([N+](=O)[O-])c1 + [H] (hydrogen atom) | 487.1 |
| C-H | C=CCOc1[c]c([N+](=O)[O-])ccc1 + [H] (hydrogen atom) | 479.2 |
| C-N | C=CCOc1c[c]ccc1 + O=[N+][O-] | 308.3 |

C=Cc1cccc(OCC#N)c1:

| bond | radicals formed | enthalpy of homolysis (kJ/mol) |
| --- | --- | --- |
| C-C | [CH]=C (vinyl radical) + N#CCOc1c[c]ccc1 | 486.8 |
| C-O | C=Cc1c[c]ccc1 + N#CC[O] | 429.8 |
| C-O | C=Cc1cccc([O])c1 + [CH2]C#N | 231.4 |
| C-C | [CH2]Oc1cccc(C=C)c1 + [C]#N | 474.0 |
| C-H | [CH]=Cc1cccc(OCC#N)c1 + [H] (hydrogen atom) | 464.6 |
| C-H | C=[C]c1cccc(OCC#N)c1 + [H] (hydrogen atom) | 432.8 |
| C-H | C=Cc1[c]ccc(OCC#N)c1 + [H] (hydrogen atom) | 475.1 |
| C-H | C=Cc1c[c]cc(OCC#N)c1 + [H] (hydrogen atom) | 472.7 |
| C-H | C=Cc1cc[c]c(OCC#N)c1 + [H] (hydrogen atom) | 474.0 |
| C-H | C=Cc1cccc(O[CH]C#N)c1 + [H] (hydrogen atom) | 371.7 |
| C-H | C=Cc1[c]c(OCC#N)ccc1 + [H] (hydrogen atom) | 469.1 |

C=Cc1cccc(OCC(C)=O)c1:

| bond | radicals formed | enthalpy of homolysis (kJ/mol) |
| --- | --- | --- |
| C-C | [CH]=C (vinyl radical) + CC(=O)COc1c[c]ccc1 | 486.6 |
| C-O | C=Cc1c[c]ccc1 + CC(=O)C[O] | 424.5 |
| C-O | C=Cc1cccc([O])c1 + [CH2]C(C)=O | 253.8 |
| C-C | [CH2]Oc1cccc(C=C)c1 + C[C]=O (acetyl radical) | 336.9 |
| C-C | C=Cc1cccc(OC[C]=O)c1 + [CH3] (methyl radical) | 362.3 |
| C-H | [CH]=Cc1cccc(OCC(C)=O)c1 + [H] (hydrogen atom) | 468.4 |
| C-H | C=[C]c1cccc(OCC(C)=O)c1 + [H] (hydrogen atom) | 433.2 |
| C-H | C=Cc1[c]ccc(OCC(C)=O)c1 + [H] (hydrogen atom) | 475.3 |
| C-H | C=Cc1c[c]cc(OCC(C)=O)c1 + [H] (hydrogen atom) | 472.0 |
| C-H | C=Cc1cc[c]c(OCC(C)=O)c1 + [H] (hydrogen atom) | 475.3 |
| C-H | C=Cc1cccc(O[CH]C(C)=O)c1 + [H] (hydrogen atom) | 362.9 |
| C-H | [CH2]C(=O)COc1cccc(C=C)c1 + [H] (hydrogen atom) | 401.6 |
| C-H | C=Cc1[c]c(OCC(C)=O)ccc1 + [H] (hydrogen atom) | 469.5 |

C=Cc1cccc(OCC(C)C)c1:

| bond | radicals formed | enthalpy of homolysis (kJ/mol) |
| --- | --- | --- |
| C-C | [CH]=C (vinyl radical) + CC(C)COc1c[c]ccc1 | 484.3 |
| C-O | C=Cc1c[c]ccc1 + CC(C)C[O] | 427.0 |
| C-O | C=Cc1cccc([O])c1 + [CH2]C(C)C | 287.0 |
| C-C | [CH2]Oc1cccc(C=C)c1 + C[CH]C (isopropyl radical) | 364.4 |
| C-C | C=Cc1cccc(OC[CH]C)c1 + [CH3] (methyl radical) | 375.9 |
| C-H | [CH]=Cc1cccc(OCC(C)C)c1 + [H] (hydrogen atom) | 463.5 |
| C-H | C=[C]c1cccc(OCC(C)C)c1 + [H] (hydrogen atom) | 432.3 |
| C-H | C=Cc1[c]ccc(OCC(C)C)c1 + [H] (hydrogen atom) | 474.0 |
| C-H | C=Cc1c[c]cc(OCC(C)C)c1 + [H] (hydrogen atom) | 470.6 |
| C-H | C=Cc1cc[c]c(OCC(C)C)c1 + [H] (hydrogen atom) | 473.4 |
| C-H | C=Cc1cccc(O[CH]C(C)C)c1 + [H] (hydrogen atom) | 404.1 |
| C-H | C=Cc1cccc(OC[C](C)C)c1 + [H] (hydrogen atom) | 410.2 |
| C-H | [CH2]C(C)COc1cccc(C=C)c1 + [H] (hydrogen atom) | 426.7 |
| C-H | C=Cc1[c]c(OCC(C)C)ccc1 + [H] (hydrogen atom) | 469.5 |

C=Cc1cccc(OCC(F)(F)F)c1:

| bond | radicals formed | enthalpy of homolysis (kJ/mol) |
| --- | --- | --- |
| C-C | [CH]=C (vinyl radical) + FC(F)(F)COc1c[c]ccc1 | 485.4 |
| C-O | C=Cc1c[c]ccc1 + [O]CC(F)(F)F | 425.7 |
| C-O | C=Cc1cccc([O])c1 + [CH2]C(F)(F)F | 276.1 |
| C-C | [CH2]Oc1cccc(C=C)c1 + F[C](F)F | 396.6 |
| C-F | C=Cc1cccc(OC[C](F)F)c1 + [F] (fluorine atom) | 532.8 |
| C-H | [CH]=Cc1cccc(OCC(F)(F)F)c1 + [H] (hydrogen atom) | 468.8 |
| C-H | C=[C]c1cccc(OCC(F)(F)F)c1 + [H] (hydrogen atom) | 431.8 |
| C-H | C=Cc1[c]ccc(OCC(F)(F)F)c1 + [H] (hydrogen atom) | 474.4 |
| C-H | C=Cc1c[c]cc(OCC(F)(F)F)c1 + [H] (hydrogen atom) | 472.0 |
| C-H | C=Cc1cc[c]c(OCC(F)(F)F)c1 + [H] (hydrogen atom) | 473.2 |
| C-H | C=Cc1cccc(O[CH]C(F)(F)F)c1 + [H] (hydrogen atom) | 406.4 |
| C-H | C=Cc1[c]c(OCC(F)(F)F)ccc1 + [H] (hydrogen atom) | 469.5 |

C=Cc1cccc(OCC(N)=O)c1:

| bond | radicals formed | enthalpy of homolysis (kJ/mol) |
| --- | --- | --- |
| C-C | [CH]=C (vinyl radical) + NC(=O)COc1c[c]ccc1 | 486.4 |
| C-O | C=Cc1c[c]ccc1 + NC(=O)C[O] | 423.7 |
| C-O | C=Cc1cccc([O])c1 + [CH2]C(N)=O | 269.5 |
| C-C | [CH2]Oc1cccc(C=C)c1 + N[C]=O | 358.2 |
| C-N | C=Cc1cccc(OC[C]=O)c1 + [NH2] (amino radical) | 427.0 |
| C-H | [CH]=Cc1cccc(OCC(N)=O)c1 + [H] (hydrogen atom) | 465.4 |
| C-H | C=[C]c1cccc(OCC(N)=O)c1 + [H] (hydrogen atom) | 433.2 |
| C-H | C=Cc1[c]ccc(OCC(N)=O)c1 + [H] (hydrogen atom) | 475.5 |
| C-H | C=Cc1c[c]cc(OCC(N)=O)c1 + [H] (hydrogen atom) | 472.1 |
| C-H | C=Cc1cc[c]c(OCC(N)=O)c1 + [H] (hydrogen atom) | 475.6 |
| C-H | C=Cc1cccc(O[CH]C(N)=O)c1 + [H] (hydrogen atom) | 380.2 |
| N-H | C=Cc1cccc(OCC([NH])=O)c1 + [H] (hydrogen atom) | 483.1 |
| C-H | C=Cc1[c]c(OCC(N)=O)ccc1 + [H] (hydrogen atom) | 470.9 |